Relaxed molecules: calculated positions (Å); atoms in the order of the SMILES, hydrogens last

# C=C[C@@H](CF)OC(=O)CCCl

Bonds of each atom but hydrogen, with their lengths:
C1: C2 1.33, H12 1.08, H13 1.08
C2: C1 1.33, C3 1.49, H14 1.09
C3: C2 1.49, C4 1.51, O6 1.44, H15 1.09
C4: C3 1.51, F5 1.39, H16 1.08, H17 1.09
F5: C4 1.39
O6: C3 1.44, C7 1.34
C7: O6 1.34, O8 1.21, C9 1.51
O8: C7 1.21
C9: C7 1.51, C10 1.51, H18 1.09, H19 1.08
C10: C9 1.51, Cl11 1.78, H20 1.08, H21 1.08
Cl11: C10 1.78

atom x y z
C1 -0.94 -1.32 2.53
C2 -0.58 -1.71 1.31
C3 0.63 -1.18 0.61
C4 1.51 -2.30 0.11
F5 2.68 -1.78 -0.42
O6 0.24 -0.43 -0.56
C7 0.01 0.88 -0.36
O8 0.14 1.44 0.70
C9 -0.44 1.54 -1.64
C10 -0.60 3.03 -1.44
Cl11 -1.15 3.78 -2.96
H12 -0.36 -0.58 3.07
H13 -1.82 -1.71 3.01
H14 -1.18 -2.43 0.76
H15 1.20 -0.53 1.27
H16 1.77 -2.96 0.93
H17 1.01 -2.86 -0.68
H18 -1.39 1.09 -1.94
H19 0.28 1.32 -2.42
H20 -1.33 3.26 -0.68
H21 0.34 3.50 -1.18

# C[S@@](=O)C[C@H](N)CCO

Bonds of each atom but hydrogen, with their lengths:
C1: S2 1.79, H10 1.09, H11 1.09, H12 1.09
S2: C1 1.79, O3 1.49, C4 1.80
O3: S2 1.49
C4: S2 1.80, C5 1.53, H13 1.09, H14 1.09
C5: C4 1.53, N6 1.46, C7 1.52, H15 1.10
N6: C5 1.46, H16 1.02, H17 1.02
C7: C5 1.52, C8 1.52, H18 1.09, H19 1.10
C8: C7 1.52, O9 1.41, H20 1.09, H21 1.09
O9: C8 1.41, H22 0.97

atom x y z
C1 -2.04 -2.04 1.30
S2 -0.95 -0.65 1.58
O3 0.40 -1.23 1.81
C4 -0.96 -0.02 -0.11
C5 0.01 1.16 -0.24
N6 -0.73 2.32 -0.74
C7 1.15 0.86 -1.20
C8 2.05 -0.29 -0.77
O9 2.63 -0.08 0.50
H10 -1.60 -2.68 0.53
H11 -2.11 -2.58 2.24
H12 -3.02 -1.68 1.00
H13 -1.98 0.31 -0.32
H14 -0.71 -0.85 -0.77
H15 0.46 1.36 0.74
H16 -1.38 2.65 -0.03
H17 -0.09 3.09 -0.91
H18 0.74 0.66 -2.19
H19 1.77 1.76 -1.29
H20 2.86 -0.39 -1.49
H21 1.49 -1.23 -0.78
H22 2.01 -0.45 1.15

# CC(=O)NCBN(C)C

Bonds of each atom but hydrogen, with their lengths:
C1: C2 1.51, H10 1.10, H11 1.08, H12 1.09
C2: C1 1.51, O3 1.21, N4 1.36
O3: C2 1.21
N4: C2 1.36, C5 1.45, H13 1.00
C5: N4 1.45, B6 1.57, H14 1.10, H15 1.10
B6: C5 1.57, N7 1.39, H16 1.19
N7: B6 1.39, C8 1.45, C9 1.45
C8: N7 1.45, H17 1.08, H18 1.09, H19 1.09
C9: N7 1.45, H20 1.09, H21 1.09, H22 1.09

atom x y z
C1 -3.46 0.68 2.16
C2 -2.13 -0.02 1.97
O3 -1.71 -0.84 2.76
N4 -1.44 0.33 0.85
C5 -0.16 -0.27 0.53
B6 0.42 0.29 -0.82
N7 1.65 -0.12 -1.33
C8 2.20 0.39 -2.57
C9 2.51 -1.09 -0.68
H10 -3.46 1.15 3.15
H11 -3.66 1.43 1.41
H12 -4.25 -0.07 2.14
H13 -1.83 1.01 0.23
H14 0.53 -0.10 1.37
H15 -0.28 -1.36 0.49
H16 -0.19 1.10 -1.45
H17 1.53 1.12 -3.00
H18 3.17 0.86 -2.39
H19 2.35 -0.43 -3.28
H20 3.48 -0.65 -0.44
H21 2.06 -1.46 0.24
H22 2.69 -1.94 -1.34

# O=C=C(CCO)C1CC1

Bonds of each atom but hydrogen, with their lengths:
O1: C2 1.17
C2: O1 1.17, C3 1.32
C3: C2 1.32, C4 1.50, C7 1.49
C4: C3 1.50, C5 1.52, H10 1.09, H11 1.09
C5: C4 1.52, O6 1.41, H12 1.10, H13 1.09
O6: C5 1.41, H14 0.96
C7: C3 1.49, C8 1.52, C9 1.50, H15 1.08
C8: C7 1.52, C9 1.50, H16 1.08, H17 1.09
C9: C7 1.50, C8 1.50, H18 1.09, H19 1.08

atom x y z
O1 0.64 -2.13 2.38
C2 0.64 -1.41 1.46
C3 0.63 -0.60 0.42
C4 0.92 -1.15 -0.95
C5 -0.23 -1.01 -1.94
O6 -0.45 0.32 -2.35
C7 0.38 0.85 0.65
C8 -1.03 1.41 0.63
C9 -0.27 1.32 1.92
H10 1.79 -0.64 -1.37
H11 1.18 -2.21 -0.87
H12 -1.14 -1.45 -1.51
H13 0.01 -1.56 -2.85
H14 -0.68 0.83 -1.57
H15 1.14 1.51 0.25
H16 -1.19 2.39 0.21
H17 -1.84 0.70 0.49
H18 -0.59 0.57 2.64
H19 0.09 2.24 2.36